## Proton affinities (calculated, isolated molecules, 298.15 K, ±0.5 kcal/mol)

### CC(=O)OC1CCC(c2ccccc2)C1

{"ion_formed": "CC(=[OH+])OC1CCC(c2ccccc2)C1", "atom": "O", "proton_affinity_kcal_per_mol": 205.4}
{"ion_formed": "CC(=O)[OH+]C1CCC(c2ccccc2)C1", "atom": "O", "proton_affinity_kcal_per_mol": 192.8}

### C1COc2[nH]nnc2C1

{"ion_formed": "C1COc2[nH]n[nH+]c2C1", "atom": "N", "proton_affinity_kcal_per_mol": 222.7}
{"ion_formed": "C1COc2[nH][nH+]nc2C1", "atom": "N", "proton_affinity_kcal_per_mol": 214.3}
{"ion_formed": "C1C[OH+]c2[nH]nnc2C1", "atom": "O", "proton_affinity_kcal_per_mol": 171.0}

### Nc1ccc(CCCl)cc1

{"ion_formed": "[NH3+]c1ccc(CCCl)cc1", "atom": "N", "proton_affinity_kcal_per_mol": 211.0}

### C=CCOC(C=C)N(C)C

{"ion_formed": "C=CCOC(C=C)[NH+](C)C", "atom": "N", "proton_affinity_kcal_per_mol": 231.1}

### CSc1cc2cccc(C(C)C)c2[nH]1

{"ion_formed": "C[SH+]c1cc2cccc(C(C)C)c2[nH]1", "atom": "S", "proton_affinity_kcal_per_mol": 199.3}

### CC(=O)OC(N)C(=O)NCC#N

{"ion_formed": "CC(=O)OC([NH3+])C(=O)NCC#N", "atom": "N", "proton_affinity_kcal_per_mol": 211.2}
{"ion_formed": "CC(=O)OC(N)C(=[OH+])NCC#N", "atom": "O", "proton_affinity_kcal_per_mol": 210.3}
{"ion_formed": "CC(=[OH+])OC(N)C(=O)NCC#N", "atom": "O", "proton_affinity_kcal_per_mol": 200.2}

### CN(C)c1[nH]ccc1N

{"ion_formed": "C[NH+](C)c1[nH]ccc1N", "atom": "N", "proton_affinity_kcal_per_mol": 228.8}
{"ion_formed": "CN(C)c1[nH]ccc1[NH3+]", "atom": "N", "proton_affinity_kcal_per_mol": 225.2}

### FC(F)C1=CC(S)C1

{"ion_formed": "FC(F)C1=CC([SH2+])C1", "atom": "S", "proton_affinity_kcal_per_mol": 186.2}

### N#Cc1cc2ccc(C(N)=O)cc2o1

{"ion_formed": "N#Cc1cc2ccc(C(N)=[OH+])cc2o1", "atom": "O", "proton_affinity_kcal_per_mol": 208.5}
{"ion_formed": "[NH+]#Cc1cc2ccc(C(N)=O)cc2o1", "atom": "N", "proton_affinity_kcal_per_mol": 189.3}

### CCc1cc(N(C)C)no1

{"ion_formed": "CCc1cc(N(C)C)[nH+]o1", "atom": "N", "proton_affinity_kcal_per_mol": 225.3}
{"ion_formed": "CCc1cc([NH+](C)C)no1", "atom": "N", "proton_affinity_kcal_per_mol": 216.8}

### O=CS

{"ion_formed": "[OH+]=CS", "atom": "O", "proton_affinity_kcal_per_mol": 183.3}
{"ion_formed": "O=C[SH2+]", "atom": "S", "proton_affinity_kcal_per_mol": 166.5}